Acidities, calculated (isolated molecules, 298.15 K, ±1.9 kJ/mol)

O=Cc1cc(S)no1

ion formed: atom, deprotonation enthalpy (kJ/mol)
O=Cc1cc([S-])no1: S, 1366.4

C#CCCC(C)C(N)=O

C#CCCC(C)C([NH-])=O: N, 1492.9
[C-]#CCCC(C)C(N)=O: C, 1534.3
C#CCC[C-](C)C(N)=O: C, 1560.4

CSC=C(C)CC#N

CSC=C(C)[CH-]C#N: C, 1455.8

NCCCOC(F)(F)F

[NH-]CCCOC(F)(F)F: N, 1617.8

CC1CCN(S)C1

CC1CCN([S-])C1: S, 1479.3